Computed bond dissociation enthalpies (gas phase, 298.15 K, from a machine-learned potential, ±0.5 kcal/mol):

CN(C)CN(C=O)CC1CCC1

| bond | radicals formed | bond dissociation enthalpy (kcal/mol) |
| --- | --- | --- |
| C-N | [CH3] + C[N]CN(C=O)CC1CCC1 | 80.2 |
| C-N | C[N]C + [CH2]N(C=O)CC1CCC1 | 75.4 |
| C-N | [CH2]N(C)C + O=C[N]CC1CCC1 | 87.8 |
| C-N | CN(C)C[N]CC1CCC1 + [CH]=O | 94.3 |
| C-N | CN(C)C[N]C=O + [CH2]C1CCC1 | 93.4 |
| C-C | [CH2]N(C=O)CN(C)C + [CH]1CCC1 | 84.6 |
| C-H | [CH2]N(C)CN(C=O)CC1CCC1 + [H] | 92.8 |
| C-H | CN(C)[CH]N(C=O)CC1CCC1 + [H] | 92.5 |
| C-H | CN(C)CN([C]=O)CC1CCC1 + [H] | 93.9 |
| C-H | CN(C)CN([CH]C1CCC1)C=O + [H] | 93.2 |
| C-H | CN(C)CN(C=O)C[C]1CCC1 + [H] | 98.5 |
| C-H | CN(C)CN(C=O)CC1[CH]CC1 + [H] | 100.4 |
| C-H | CN(C)CN(C=O)CC1C[CH]C1 + [H] | 99.9 |

CN(C)CN(C=O)CCCl

| bond | radicals formed | bond dissociation enthalpy (kcal/mol) |
| --- | --- | --- |
| C-N | [CH3] + C[N]CN(C=O)CCCl | 80.3 |
| C-N | C[N]C + [CH2]N(C=O)CCCl | 76.8 |
| C-N | [CH2]N(C)C + O=C[N]CCCl | 90.6 |
| C-N | CN(C)C[N]CCCl + [CH]=O | 95.2 |
| C-N | CN(C)C[N]C=O + [CH2]CCl | 94.4 |
| C-C | [CH2]N(C=O)CN(C)C + [CH2]Cl | 83.3 |
| C-Cl | [CH2]CN(C=O)CN(C)C + [Cl] | 86.0 |
| C-H | [CH2]N(C)CN(C=O)CCCl + [H] | 93.0 |
| C-H | CN(C)[CH]N(C=O)CCCl + [H] | 92.9 |
| C-H | CN(C)CN([C]=O)CCCl + [H] | 94.8 |
| C-H | CN(C)CN([CH]CCl)C=O + [H] | 94.3 |
| C-H | CN(C)CN(C=O)C[CH]Cl + [H] | 98.8 |

CN(C)CN(C=O)CP(C)C

| bond | radicals formed | bond dissociation enthalpy (kcal/mol) |
| --- | --- | --- |
| C-N | [CH3] + C[N]CN(C=O)CP(C)C | 80.3 |
| C-N | C[N]C + [CH2]N(C=O)CP(C)C | 76.1 |
| C-N | [CH2]N(C)C + CP(C)C[N]C=O | 83.7 |
| C-N | CN(C)C[N]CP(C)C + [CH]=O | 93.7 |
| C-N | CN(C)C[N]C=O + [CH2]P(C)C | 88.8 |
| C-P | [CH2]N(C=O)CN(C)C + C[P]C | 66.7 |
| C-P | C[P]CN(C=O)CN(C)C + [CH3] | 74.9 |
| C-H | [CH2]N(C)CN(C=O)CP(C)C + [H] | 92.8 |
| C-H | CN(C)[CH]N(C=O)CP(C)C + [H] | 93.1 |
| C-H | CN(C)CN([C]=O)CP(C)C + [H] | 94.3 |
| C-H | CN(C)CN([CH]P(C)C)C=O + [H] | 91.7 |
| C-H | [CH2]P(C)CN(C=O)CN(C)C + [H] | 97.4 |

CN(C=O)CBr

| bond | radicals formed | bond dissociation enthalpy (kcal/mol) |
| --- | --- | --- |
| C-N | [CH3] + O=C[N]CBr | 97.5 |
| C-N | C[N]CBr + [CH]=O | 94.4 |
| C-N | C[N]C=O + [CH2]Br | 94.1 |
| C-Br | [CH2]N(C)C=O + [Br] | 64.6 |
| C-H | [CH2]N(C=O)CBr + [H] | 95.6 |
| C-H | CN([C]=O)CBr + [H] | 95.1 |
| C-H | CN([CH]Br)C=O + [H] | 96.3 |

CN(C=O)CC(=O)O

| bond | radicals formed | bond dissociation enthalpy (kcal/mol) |
| --- | --- | --- |
| C-N | [CH3] + O=C[N]CC(=O)O | 94.1 |
| C-N | C[N]CC(=O)O + [CH]=O | 93.3 |
| C-N | C[N]C=O + [CH2]C(=O)O | 88.5 |
| C-C | [CH2]N(C)C=O + O=[C]O | 84.6 |
| C-O | CN(C=O)C[C]=O + [OH] | 109.3 |
| C-H | [CH2]N(C=O)CC(=O)O + [H] | 95.6 |
| C-H | CN([C]=O)CC(=O)O + [H] | 95.3 |
| C-H | CN([CH]C(=O)O)C=O + [H] | 86.3 |
| O-H | CN(C=O)CC([O])=O + [H] | 110.9 |

CN(C=O)CC(F)(F)F

| bond | radicals formed | bond dissociation enthalpy (kcal/mol) |
| --- | --- | --- |
| C-N | [CH3] + O=C[N]CC(F)(F)F | 93.5 |
| C-N | C[N]CC(F)(F)F + [CH]=O | 93.2 |
| C-N | C[N]C=O + [CH2]C(F)(F)F | 93.5 |
| C-C | [CH2]N(C)C=O + F[C](F)F | 91.2 |
| C-F | CN(C=O)C[C](F)F + [F] | 127.3 |
| C-H | [CH2]N(C=O)CC(F)(F)F + [H] | 94.7 |
| C-H | CN([C]=O)CC(F)(F)F + [H] | 95.0 |
| C-H | CN([CH]C(F)(F)F)C=O + [H] | 94.8 |

CN(C=O)CC1CC1

| bond | radicals formed | bond dissociation enthalpy (kcal/mol) |
| --- | --- | --- |
| C-N | [CH3] + O=C[N]CC1CC1 | 92.6 |
| C-N | C[N]CC1CC1 + [CH]=O | 93.9 |
| C-N | C[N]C=O + [CH2]C1CC1 | 91.0 |
| C-C | [CH2]N(C)C=O + [CH]1CC1 | 91.9 |
| C-H | [CH2]N(C=O)CC1CC1 + [H] | 93.2 |
| C-H | CN([C]=O)CC1CC1 + [H] | 94.3 |
| C-H | CN([CH]C1CC1)C=O + [H] | 92.4 |
| C-H | CN(C=O)C[C]1CC1 + [H] | 106.4 |
| C-H | CN(C=O)CC1[CH]C1 + [H] | 108.9 |

CN(C=O)CC1CO1

| bond | radicals formed | bond dissociation enthalpy (kcal/mol) |
| --- | --- | --- |
| C-N | [CH3] + O=C[N]CC1CO1 | 94.0 |
| C-N | C[N]CC1CO1 + [CH]=O | 94.8 |
| C-N | C[N]C=O + [CH2]C1CO1 | 91.6 |
| C-C | [CH2]N(C)C=O + [CH]1CO1 | 89.6 |
| C-H | [CH2]N(C=O)CC1CO1 + [H] | 94.2 |
| C-H | CN([C]=O)CC1CO1 + [H] | 94.6 |
| C-H | CN([CH]C1CO1)C=O + [H] | 93.0 |
| C-H | CN(C=O)C[C]1CO1 + [H] | 103.0 |
| C-H | CN(C=O)CC1[CH]O1 + [H] | 103.9 |